**Computed conformers of CC(=O)O[C@@H](C)C[SiH3] (gas phase, atoms numbered as in the SMILES, hydrogens last, from a machine-learned potential, ±0.4 kJ/mol)**

conformer: shape, energy above the lowest (kJ/mol)
1: C1-C2-O4-C5 179°; C2-O4-C5-C6 157°; O4-C5-C7-Si8 177°, 0.00
2: C1-C2-O4-C5 -179°; C2-O4-C5-C6 80°; O4-C5-C7-Si8 52°, 0.13
3: C1-C2-O4-C5 178°; C2-O4-C5-C6 163°; O4-C5-C7-Si8 -39°, 0.26
4: C1-C2-O4-C5 -180°; C2-O4-C5-C6 82°; O4-C5-C7-Si8 176°, 1.36
5: C1-C2-O4-C5 180°; C2-O4-C5-C6 -64°; O4-C5-C7-Si8 170°, 10.25